Calculated reaction thermochemistry (isolated molecules, 298.15 K, ±3 kJ/mol)

reaction	heat of reaction (kJ/mol)	Gibbs energy of reaction (kJ/mol)
CCC(=O)NCC(N)=O + water, O = propionic acid, CCC(=O)O + NCC(N)=O	23	14
CCC(=O)NCC(N)=O + chlorine, ClCl = CC(Cl)C(=O)NCC(N)=O + hydrogen chloride, Cl	-124	-120
CCC(=O)NCC(N)=O + methane, C = CCNC(=O)CC + formamide, NC=O	42	28
CCC(=O)NCC(N)=O + chlorine, ClCl = CCC(=O)NC(Cl)C(N)=O + hydrogen chloride, Cl	-120	-120
CCC(=O)NCC1CC1 + hydrogen, [H][H] = CCCCNC(=O)CC	-150	-119
CCC(=O)NCC1CC1 + methane, C = propane, CCC + O=CNCC1CC1	36	30
CCC(=O)NCC1CC1 + methane, C = methylcyclopropane, CC1CC1 + CCC(=O)NC	21	10
CCC(=O)NCC1CC1 + hydrogen, [H][H] = CCC(=O)NCC(C)C	-159	-127
CCC(=O)NCC=O + methane, C = acetaldehyde, CC=O + CCC(=O)NC	20	8
CCC(=O)NCC=O + water, O = propionic acid, CCC(=O)O + NCC=O	24	17
CCC(=O)NCC=O + chlorine, ClCl = O=CCNC(=O)CCCl + hydrogen chloride, Cl	-119	-115
CCC(=O)NCC=O + methanol, CO = CCC(=O)NCC(O)OC	-58	-2
CCC(=O)NCCN + chlorine, ClCl = CC(Cl)C(=O)NCCN + hydrogen chloride, Cl	-127	-123
CCC(=O)NCCN + methane, C = CCNC(=O)CC + methylamine, CN	26	16
CCC(=O)NCCN + water, O = propionic acid, CCC(=O)O + NCCN	27	22
CCC(=O)NCCN + methane, C = propane, CCC + NCCNC=O	35	30
CCC(=O)NCCO + methane, C = propane, CCC + O=CNCCO	38	32
CCC(=O)NCCO + chlorine, ClCl = CC(Cl)C(=O)NCCO + hydrogen chloride, Cl	-125	-121
CCC(=O)NCCO + methane, C = CCC(=O)NC + ethanol, CCO	28	14
CCC(=O)NCCO = CCC(=O)NCC=O + hydrogen, [H][H]	77	38
CCC(=O)NCN(C)C + water, O = propionic acid, CCC(=O)O + CN(C)CN	21	15
CCC(=O)NCN(C)C + methane, C = propane, CCC + CN(C)CNC=O	38	31
CCC(=O)NCN(C)C + chlorine, ClCl = CC(Cl)C(=O)NCN(C)C + hydrogen chloride, Cl	-128	-123
CCC(=O)NCN(C)C + methane, C = ethane, CC + CC(=O)NCN(C)C	11	5
CCC(=O)NCO + methane, C = ethane, CC + CC(=O)NCO	11	6
CCC(=O)NCO + water, O = propionic acid, CCC(=O)O + NCO	22	15
CCC(=O)NCO = CCC(=O)NC=O + hydrogen, [H][H]	42	5
CCC(=O)NCO + chlorine, ClCl = CCC(=O)NC(O)Cl + hydrogen chloride, Cl	-133	-129
CCC(=O)NCSC + chlorine, ClCl = CSCNC(=O)C(C)Cl + hydrogen chloride, Cl	-126	-121
CCC(=O)NCSC + chlorine, ClCl = CSCNC(=O)CCCl + hydrogen chloride, Cl	-123	-117
CCC(=O)NCSC + methane, C = ethane, CC + CSCNC(C)=O	11	5
CCC(=O)NCSC + methane, C = propane, CCC + CSCNC=O	37	31
CCCC(=O)NC + methane, C = butane, CCCC + CNC=O	37	31
CCCC(=O)NC + methane, C = ethane, CC + CCC(=O)NC	13	10
CCCC(=O)NC + water, O = CCCC(=O)O + methylamine, CN	25	24
CCCC(=O)NC + chlorine, ClCl = CCCC(=O)NCCl + hydrogen chloride, Cl	-125	-119
CCCC(=O)NCC + water, O = CCCC(=O)O + ethylamine, CCN	26	22
CCCC(=O)NCC + chlorine, ClCl = CCCC(=O)NCCCl + hydrogen chloride, Cl	-123	-119
CCCC(=O)NCC + chlorine, ClCl = CCNC(=O)C(Cl)CC + hydrogen chloride, Cl	-128	-124
CCCC(=O)NCC + methane, C = ethane, CC + CCNC(=O)CC	13	9
CCCC(=O)NCC#N + methane, C = hydrogen cyanide, C#N + CCCC(=O)NCC	21	19
CCCC(=O)NCC#N + water, O = CCCC(=O)NCC(N)=O	-97	-47
CCCC(=O)NCC#N + water, O = CCCC(=O)O + N#CCN	13	8
CCCC(=O)NCC#N + chlorine, ClCl = CCCC(=O)NC(Cl)C#N + hydrogen chloride, Cl	-107	-104
CCCC(=O)NCC=O + methane, C = butane, CCCC + O=CCNC=O	39	31
CCCC(=O)NCC=O + methane, C = formaldehyde, C=O + CCCC(=O)NCC	46	39
CCCC(=O)NCC=O + methanol, CO = CCCC(=O)NCC(O)OC	-56	0
CCCC(=O)NCC=O + hydroxylamine, NO = CCCC(=O)NCC=NO + water, O	-47	-42